Computed vibrations (isolated molecules, harmonic):

O[C@@H](Sc1ncccn1)c1c[nH]cn1, C8H8N4OS

Vibrational wavenumbers, cm⁻¹: 37, 40, 68, 89, 155, 162, 226, 283, 303, 400, 407, 468, 483, 511, 528, 636, 645, 663, 683, 751, 756, 766, 790, 800, 808, 840, 947, 986, 1001, 1002, 1006, 1080, 1088, 1108, 1112, 1134, 1198, 1213, 1235, 1249, 1279, 1296, 1314, 1365, 1424, 1441, 1464, 1478, 1529, 1593, 1618, 1623, 3059, 3177, 3182, 3228, 3266, 3298, 3681, 3682
Zero-point energy: 428.6 kJ/mol
Entropy at 298.15 K (vibrations below 60 cm^-1 counted as 60): 457.1 J/(mol K)
Rotational constants (GHz): 2.181, 0.301, 0.280

O[C@@H](c1c[nH]c2cnccc12)[C@@H]1CCCCNC1, C14H19N3O

Vibrational wavenumbers, cm⁻¹: 28, 36, 58, 97, 129, 155, 194, 220, 222, 242, 280, 302, 320, 344, 358, 375, 413, 424, 436, 456, 501, 524, 551, 594, 610, 643, 664, 711, 760, 790, 798, 819, 829, 833, 840, 862, 887, 896, 921, 923, 959, 979, 1021, 1047, 1053, 1060, 1076, 1082, 1105, 1117, 1124, 1150, 1172, 1201, 1219, 1236, 1242, 1258, 1270, 1284, 1302, 1316, 1318, 1327, 1341, 1351, 1361, 1378, 1384, 1390, 1391, 1405, 1409, 1428, 1438, 1480, 1491, 1492, 1494, 1498, 1508, 1512, 1515, 1585, 1612, 1658, 2967, 3005, 3009, 3018, 3025, 3029, 3041, 3056, 3065, 3066, 3071, 3096, 3156, 3182, 3209, 3248, 3539, 3691, 3833
Zero-point energy: 839.7 kJ/mol
Entropy at 298.15 K (vibrations below 60 cm^-1 counted as 60): 520.8 J/(mol K)
Rotational constants (GHz): 0.761, 0.247, 0.237

O[C@@H](c1c[nH]cn1)C(F)(F)F, C5H5F3N2O

Vibrational wavenumbers, cm⁻¹: 38, 69, 104, 212, 252, 282, 341, 374, 461, 500, 532, 552, 588, 657, 687, 718, 765, 825, 841, 875, 952, 986, 1096, 1133, 1146, 1175, 1210, 1240, 1288, 1307, 1318, 1376, 1401, 1458, 1482, 1531, 1613, 3067, 3272, 3288, 3675, 3717
Zero-point energy: 289.5 kJ/mol
Entropy at 298.15 K (vibrations below 60 cm^-1 counted as 60): 402.3 J/(mol K)
Rotational constants (GHz): 2.235, 0.794, 0.697

O[C@@H](c1c[nH]nn1)[C@@H]1CS[C@@H]2C[C@@H]3CN[C@@H]3CCC[C@@H]12, C14H22N4OS

Vibrational wavenumbers, cm⁻¹: 36, 50, 52, 71, 78, 118, 138, 168, 190, 221, 225, 246, 273, 279, 288, 315, 347, 378, 386, 401, 436, 480, 486, 498, 525, 580, 592, 666, 685, 722, 737, 756, 763, 786, 800, 829, 833, 844, 854, 865, 893, 910, 941, 965, 984, 986, 999, 1020, 1028, 1033, 1048, 1059, 1061, 1075, 1097, 1108, 1117, 1126, 1131, 1139, 1157, 1160, 1192, 1206, 1212, 1231, 1243, 1252, 1254, 1263, 1269, 1288, 1290, 1308, 1311, 1316, 1321, 1326, 1340, 1349, 1360, 1370, 1381, 1384, 1388, 1396, 1402, 1405, 1426, 1436, 1481, 1486, 1489, 1498, 1501, 1505, 1512, 1611, 3000, 3004, 3015, 3019, 3023, 3025, 3032, 3037, 3045, 3051, 3055, 3059, 3066, 3070, 3078, 3087, 3099, 3114, 3304, 3500, 3669, 3698
Zero-point energy: 951.5 kJ/mol
Entropy at 298.15 K (vibrations below 60 cm^-1 counted as 60): 564.3 J/(mol K)
Rotational constants (GHz): 0.447, 0.256, 0.186

O[C@@H](c1c[nH]nn1)[C@@H]1CS[C@@H]2C[C@@H]3CN[C@@H]3CCC[C@H]12, C14H22N4OS

Vibrational wavenumbers, cm⁻¹: 21, 32, 40, 62, 64, 105, 117, 156, 185, 207, 212, 221, 254, 267, 303, 315, 330, 362, 377, 393, 463, 470, 493, 512, 532, 562, 589, 639, 649, 698, 725, 747, 761, 772, 795, 808, 821, 835, 871, 887, 915, 932, 945, 955, 984, 989, 1018, 1023, 1032, 1047, 1054, 1063, 1068, 1079, 1095, 1110, 1124, 1132, 1133, 1141, 1151, 1160, 1173, 1192, 1210, 1229, 1238, 1248, 1252, 1260, 1267, 1268, 1280, 1287, 1306, 1317, 1329, 1333, 1343, 1357, 1367, 1377, 1379, 1382, 1394, 1405, 1406, 1414, 1420, 1440, 1484, 1491, 1494, 1497, 1499, 1513, 1524, 1607, 2989, 3017, 3020, 3023, 3024, 3025, 3032, 3035, 3040, 3055, 3061, 3065, 3069, 3074, 3076, 3083, 3094, 3115, 3289, 3541, 3666, 3790
Zero-point energy: 950.8 kJ/mol
Entropy at 298.15 K (vibrations below 60 cm^-1 counted as 60): 574.6 J/(mol K)
Rotational constants (GHz): 0.720, 0.157, 0.146

O[C@@H](c1c[nH]nn1)[C@H]1CS[C@@H]2C[C@@H]3CN[C@H]3CCC[C@H]12, C14H22N4OS

Vibrational wavenumbers, cm⁻¹: 17, 27, 50, 69, 92, 101, 140, 165, 190, 204, 220, 225, 256, 259, 301, 311, 326, 355, 384, 431, 448, 448, 483, 505, 541, 556, 601, 647, 660, 699, 724, 732, 765, 779, 792, 814, 823, 836, 869, 885, 914, 935, 946, 968, 991, 1001, 1010, 1023, 1035, 1045, 1059, 1067, 1070, 1077, 1102, 1116, 1130, 1135, 1137, 1146, 1149, 1169, 1171, 1190, 1209, 1228, 1239, 1253, 1257, 1265, 1275, 1278, 1284, 1297, 1310, 1315, 1330, 1343, 1345, 1355, 1368, 1371, 1372, 1382, 1384, 1389, 1403, 1406, 1426, 1447, 1480, 1494, 1497, 1501, 1506, 1512, 1522, 1598, 2974, 3000, 3000, 3018, 3029, 3034, 3035, 3045, 3046, 3048, 3057, 3065, 3068, 3077, 3086, 3095, 3095, 3122, 3289, 3517, 3662, 3751
Zero-point energy: 951.5 kJ/mol
Entropy at 298.15 K (vibrations below 60 cm^-1 counted as 60): 568.9 J/(mol K)
Rotational constants (GHz): 0.630, 0.160, 0.151